**Calculated conformers (isolated molecules, atoms numbered as in the SMILES, hydrogens last, machine-learned potential, ±0.4 kJ/mol)**

**CC[C@H]1C[C@@H]([N+](=O)[O-])C(=O)O1**

conformer	shape	energy above the lowest (kJ/mol)
1	C1-C2-C3-C4 -180°; C4-C5-N6-O7 -134°	0.00
2	C1-C2-C3-C4 65°; C4-C5-N6-O7 -134°	0.93
3	C1-C2-C3-C4 -61°; C4-C5-N6-O7 -134°	2.59
4	C1-C2-C3-C4 -179°; C4-C5-N6-O7 54°	3.70
5	C1-C2-C3-C4 71°; C4-C5-N6-O7 49°	4.73

**CC[C@H]1CCC(=O)O1**

conformer	shape	energy above the lowest (kJ/mol)
1	C1-C2-C3-C4 180°	0.00
2	C1-C2-C3-C4 -175°	2.13
3	C1-C2-C3-C4 -55°	4.15

18
CC[C@H]1CCC(=O)O1 conformer 1, 0.00 kJ/mol
C -1.30 -2.21 -0.01
C -1.00 -0.89 0.69
C -0.28 0.09 -0.21
C 0.04 1.44 0.43
C 1.30 1.85 -0.33
C 1.93 0.52 -0.69
O 3.06 0.31 -1.03
O 1.00 -0.46 -0.57
H -1.83 -2.89 0.66
H -1.92 -2.06 -0.89
H -0.38 -2.70 -0.32
H -1.93 -0.42 1.02
H -0.39 -1.06 1.57
H -0.84 0.23 -1.14
H 0.27 1.29 1.49
H -0.78 2.14 0.34
H 1.06 2.36 -1.26
H 2.00 2.47 0.23

18
CC[C@H]1CCC(=O)O1 conformer 2, 2.13 kJ/mol
C -2.26 -0.69 -0.60
C -1.21 -0.29 0.41
C -0.19 0.69 -0.15
C 0.95 1.02 0.82
C 1.99 -0.04 0.48
C 1.69 -0.38 -0.97
O 2.37 -0.97 -1.75
O 0.46 0.10 -1.30
H -1.81 -1.15 -1.47
H -2.98 -1.39 -0.17
H -2.82 0.19 -0.94
H -1.67 0.18 1.28
H -0.68 -1.18 0.78
H -0.69 1.58 -0.52
H 1.34 2.01 0.60
H 0.62 1.00 1.85
H 1.86 -0.95 1.06
H 3.02 0.28 0.58

18
CC[C@H]1CCC(=O)O1 conformer 3, 4.15 kJ/mol
C -0.31 -0.73 1.70
C 0.99 -0.08 1.26
C 0.96 0.53 -0.12
C 0.51 -0.41 -1.25
C -0.96 -0.06 -1.46
C -1.10 1.32 -0.86
O -2.03 2.07 -0.95
O 0.01 1.62 -0.14
H -1.13 -0.01 1.70
H -0.22 -1.12 2.72
H -0.59 -1.57 1.06
H 1.27 0.70 1.97
H 1.80 -0.82 1.27
H 1.93 0.98 -0.34
H 0.68 -1.45 -0.98
H 1.08 -0.20 -2.15
H -1.63 -0.73 -0.92
H -1.27 -0.04 -2.50

**CN(C)[C@H]1C[C@@H](Br)OC1=O**

conformer	shape	energy above the lowest (kJ/mol)
1	C1-N2-C4-C5 -71°	0.00
2	C1-N2-C4-C5 176°	2.56
3	C1-N2-C4-C5 71°	3.59
4	C1-N2-C4-C5 68°	4.43

**CN(C)[C@H]1C[C@H](C#N)C(=O)O1**

conformer	shape	energy above the lowest (kJ/mol)
1	C1-N2-C4-C5 -56°	0.00
2	C1-N2-C4-C5 169°	1.33
3	C1-N2-C4-C5 -167°	6.39
4	C1-N2-C4-C5 -177°	11.22
5	C1-N2-C4-C5 -52°	14.78

**CN(C)[C@H]1C[C@@H](C#N)OC1=O**

conformer	shape	energy above the lowest (kJ/mol)
1	C1-N2-C4-C5 162°	0.00
2	C1-N2-C4-C5 54°	2.67
3	C1-N2-C4-C5 -60°	4.68

**CN(C)[C@H]1C[C@H](C(=O)O)OC1=O**

conformer	shape	energy above the lowest (kJ/mol)
1	C1-N2-C4-C5 -72°; C5-C6-C7-O8 -83°; C6-C7-O9-H23 -176°	0.00
2	C1-N2-C4-C5 175°; C5-C6-C7-O8 -89°; C6-C7-O9-H23 -177°	2.94
3	C1-N2-C4-C5 176°; C5-C6-C7-O8 86°; C6-C7-O9-H23 178°	4.58
4	C1-N2-C4-C5 -169°; C5-C6-C7-O8 65°; C6-C7-O9-H23 -2°	4.61
5	C1-N2-C4-C5 171°; C5-C6-C7-O8 93°; C6-C7-O9-H23 177°	6.30